# Bond lengths and angles, calculated (gas phase, atoms numbered as in the SMILES, hydrogens last)

## O=S(=O)(Nc1ccccc1F)[C@H]1N[C@@H]2CCSC[C@H]21

bond	length (Å)
O1=S2	1.426
S2=O3	1.428
S2-N4	1.651
N4-C5	1.415
C5:C6	1.393
C6:C7	1.390
C7:C8	1.391
C8:C9	1.391
C9:C10	1.379
C10-F11	1.349
S2-C12	1.790
C12-N13	1.472
N13-C14	1.487
C14-C15	1.504
C15-C16	1.536
C16-S17	1.826
S17-C18	1.827
C18-C19	1.504
C10:C5	1.391
C19-C12	1.549
C19-C14	1.525

angle	value (degrees)
O1-S2-O3	121.6
O1-S2-N4	108.1
O1-S2-C12	106.2
O3-S2-N4	104.4
O3-S2-C12	110.5
N4-S2-C12	104.8
S2-N4-C5	121.2
N4-C5-C6	122.6
N4-C5-C10	119.1
C6-C5-C10	118.3
C5-C6-C7	119.8
C6-C7-C8	120.7
C7-C8-C9	120.0
C8-C9-C10	118.4

## O=S(=O)(Nc1ccccc1F)[C@H]1N[C@@H]2CCSC[C@@H]21

bond	length (Å)
O1=S2	1.427
S2=O3	1.427
S2-N4	1.652
N4-C5	1.418
C5:C6	1.392
C6:C7	1.389
C7:C8	1.391
C8:C9	1.390
C9:C10	1.380
C10-F11	1.348
S2-C12	1.793
C12-N13	1.460
N13-C14	1.484
C14-C15	1.516
C15-C16	1.523
C16-S17	1.828
S17-C18	1.814
C18-C19	1.512
C10:C5	1.390
C19-C12	1.546
C19-C14	1.550

angle	value (degrees)
O1-S2-O3	121.2
O1-S2-N4	105.5
O1-S2-C12	107.3
O3-S2-N4	107.8
O3-S2-C12	108.7
N4-S2-C12	105.3
S2-N4-C5	120.0
N4-C5-C6	121.8
N4-C5-C10	119.9
C6-C5-C10	118.3
C5-C6-C7	119.9
C6-C7-C8	120.6
C7-C8-C9	120.1
C8-C9-C10	118.4

## O=S(=O)(Nc1ccccc1/N=N/c1ccccn1)c1ccncn1

bond	length (Å)
O1=S2	1.421
S2=O3	1.424
S2-N4	1.639
N4-C5	1.420
C5:C6	1.393
C6:C7	1.387
C7:C8	1.396
C8:C9	1.384
C9:C10	1.395
C10-N11	1.416
N11=N12	1.250
N12-C13	1.427
C13:C14	1.396
C14:C15	1.386
C15:C16	1.390
C16:C17	1.390
C17:N18	1.334
S2-C19	1.787
C19:C20	1.382
C20:C21	1.391
C21:N22	1.332
N22:C23	1.334
C23:N24	1.332
C10:C5	1.401
N18:C13	1.329
N24:C19	1.330

angle	value (degrees)
O1-S2-O3	122.2
O1-S2-N4	106.1
O1-S2-C19	108.3
O3-S2-N4	109.0
O3-S2-C19	106.3
N4-S2-C19	103.6
S2-N4-C5	120.0
N4-C5-C6	121.5
N4-C5-C10	118.6
C6-C5-C10	119.8
C5-C6-C7	119.3
C6-C7-C8	120.9
C7-C8-C9	120.0
C8-C9-C10	119.6

## O=S(=O)(Nc1ccccc1NO)[C@H]1C[C@@H]1C(F)(F)F

bond	length (Å)
O1=S2	1.426
S2=O3	1.435
S2-N4	1.640
N4-C5	1.435
C5:C6	1.387
C6:C7	1.390
C7:C8	1.389
C8:C9	1.391
C9:C10	1.391
C10-N11	1.412
N11-O12	1.420
S2-C13	1.749
C13-C14	1.504
C14-C15	1.495
C15-C16	1.493
C16-F17	1.338
C16-F18	1.340
C16-F19	1.336
C10:C5	1.403
C15-C13	1.502

angle	value (degrees)
O1-S2-O3	120.4
O1-S2-N4	105.6
O1-S2-C13	108.6
O3-S2-N4	110.6
O3-S2-C13	106.5
N4-S2-C13	104.0
S2-N4-C5	120.4
N4-C5-C6	118.6
N4-C5-C10	120.9
C6-C5-C10	120.5
C5-C6-C7	120.4
C6-C7-C8	119.1
C7-C8-C9	120.9
C8-C9-C10	120.0